Electron affinities of radicals (computed, gas phase, 298.15 K, from a machine-learned potential, ±0.03 eV)

radical	anion	electron affinity (eV)
C=CCC(=N[O])OC	C=CCC(=N[O-])OC	1.679
[CH2]C(=O)OCNC(=O)OCc1ccccc1	[CH2-]C(=O)OCNC(=O)OCc1ccccc1	2.170
[CH2]C(=O)Oc1ccc(-c2ccccc2)nc1	[CH2-]C(=O)Oc1ccc(-c2ccccc2)nc1	2.472
CC(=O)OC[N]C(=O)OCc1ccccc1	CC(=O)OC[N-]C(=O)OCc1ccccc1	3.212